## Computed geometry (isolated molecules, Å, at the energy minimum)

### C=C[C@@H](O/C=C/c1cccs1)[C@@H]1CO1, C11H12O2S

26
C=C[C@@H](O/C=C/c1cccs1)[C@@H]1CO1
C 1.8348 -0.3618 2.1499
C 0.5277 -0.4929 2.3544
C -0.4218 -1.1704 1.4093
O 0.1981 -1.6304 0.2178
C 0.3776 -0.7384 -0.7872
C 0.1836 0.5866 -0.7499
C 0.3702 1.4579 -1.8979
C 0.4101 2.8291 -1.8799
C 0.6197 3.4020 -3.1638
C 0.7294 2.4589 -4.1422
S 0.5723 0.8717 -3.5096
C -1.0164 -2.3947 2.0570
C -2.4199 -2.7340 1.8580
O -1.9747 -2.1134 3.0726
H 2.2991 -0.7202 1.2423
H 2.4654 0.1130 2.8866
H 0.0681 -0.1323 3.2671
H -1.2437 -0.4916 1.1565
H 0.7193 -1.2451 -1.6800
H -0.0962 1.0797 0.1708
H 0.2996 3.4002 -0.9702
H 0.6858 4.4626 -3.3503
H 0.8881 2.6050 -5.1969
H -0.3070 -3.1783 2.2981
H -2.7425 -3.7604 1.9659
H -3.0267 -2.1029 1.2214

Rotational constants (GHz): 1.469, 0.253, 0.239

### C=C[C@@H](O/C=C/c1cccs1)[C@H]1CO1, C11H12O2S

26
C=C[C@@H](O/C=C/c1cccs1)[C@H]1CO1
C 3.6308 -1.0817 -1.2034
C 2.7325 -0.5109 -2.0005
C 1.3792 -0.0399 -1.5649
O 1.2041 -0.3522 -0.1924
C -0.0757 -0.2304 0.2623
C -0.3919 -0.5975 1.5080
C -1.7208 -0.5002 2.0806
C -2.1153 -0.9764 3.3057
C -3.4901 -0.7455 3.5826
C -4.1221 -0.0934 2.5653
S -3.0494 0.2487 1.2701
C 1.2478 1.4414 -1.8045
C 0.7751 1.9416 -3.0926
O -0.0829 1.9441 -1.9492
H 4.5919 -1.3863 -1.5901
H 3.4191 -1.2572 -0.1599
H 2.9572 -0.3388 -3.0465
H 0.6041 -0.5439 -2.1555
H -0.7930 0.1844 -0.4360
H 0.3824 -1.0040 2.1462
H -1.4356 -1.4799 3.9767
H -3.9841 -1.0495 4.4921
H -5.1529 0.2109 2.5054
H 1.9014 2.0633 -1.2028
H 0.4987 1.2340 -3.8649
H 1.0892 2.9192 -3.4317

Rotational constants (GHz): 1.293, 0.278, 0.233

### C=C[C@@H](O/C=C\c1cccs1)[C@H]1CO1, C11H12O2S

26
C=C[C@@H](O/C=C\c1cccs1)[C@H]1CO1
C -0.0202 -0.7132 3.7934
C -0.5241 -0.7184 2.5613
C -0.6245 0.5131 1.7144
O 0.0649 0.3394 0.4815
C 1.4182 0.3097 0.5721
C 2.1894 0.0425 -0.4901
C 1.7178 -0.2800 -1.8236
C 0.4450 -0.5170 -2.2933
C 0.4161 -0.8079 -3.6819
C 1.6571 -0.7890 -4.2543
S 2.8673 -0.4197 -3.1046
C -2.0613 0.8261 1.3831
C -2.4754 1.3346 0.0794
O -2.6955 -0.0356 0.4461
H 0.3543 0.1992 4.2398
H 0.0279 -1.6127 4.3889
H -0.8960 -1.6290 2.1071
H -0.2031 1.3685 2.2556
H 1.8420 0.5266 1.5444
H 3.2571 0.0798 -0.3263
H -0.4246 -0.4980 -1.6570
H -0.4867 -1.0239 -4.2320
H 1.9204 -0.9712 -5.2819
H -2.6645 1.0627 2.2536
H -1.7274 1.4804 -0.6870
H -3.3742 1.9330 0.0112

Rotational constants (GHz): 1.152, 0.325, 0.271

### C=C/C=C/CO[C@@H](C=C)S(C)(=O)=O, C9H14O3S

27
C=C/C=C/CO[C@@H](C=C)S(C)(=O)=O
C -2.2457 -3.7105 1.3249
C -2.4132 -2.9098 0.2660
C -1.6643 -1.6811 0.0629
C -1.8388 -0.8856 -0.9982
C -1.0978 0.3797 -1.2583
O -0.1719 0.6157 -0.2017
C 0.5524 1.7979 -0.3239
C 0.8937 2.3736 1.0138
C 0.4813 1.8421 2.1619
S 2.0732 1.4960 -1.2778
C 2.8978 0.2463 -0.3447
O 2.8476 2.7033 -1.2421
O 1.6875 0.9291 -2.5396
H -2.8215 -4.6157 1.4444
H -1.5236 -3.4715 2.0944
H -3.1422 -3.1710 -0.4930
H -0.9339 -1.4119 0.8163
H -2.5664 -1.1533 -1.7568
H -1.7987 1.2212 -1.3122
H -0.5685 0.3216 -2.2119
H 0.0364 2.5414 -0.9450
H 1.5120 3.2608 0.9889
H -0.1372 0.9570 2.1760
H 0.7511 2.2953 3.1039
H 2.2388 -0.6125 -0.2571
H 3.7863 -0.0044 -0.9191
H 3.1658 0.6462 0.6281

Rotational constants (GHz): 1.206, 0.356, 0.325

### C=C/C=C\CO[C@@H](C=C)S(C)(=O)=O, C9H14O3S

27
C=C/C=C\CO[C@@H](C=C)S(C)(=O)=O
C 1.7865 -1.3007 3.3402
C 1.7008 -0.7668 2.1149
C 2.3177 -1.3900 0.9541
C 2.2648 -0.9262 -0.3041
C 1.5530 0.3254 -0.6978
O 0.1965 -0.0277 -1.0302
C -0.6192 1.0620 -1.3223
C -1.6462 0.7286 -2.3574
C -1.7245 -0.4628 -2.9451
S -1.4357 1.6185 0.2072
C -2.2885 0.1749 0.7555
O -0.4052 1.9133 1.1661
O -2.3879 2.6315 -0.1480
H 2.3291 -2.2210 3.5129
H 1.3179 -0.8300 4.1916
H 1.1428 0.1512 1.9734
H 2.8494 -2.3170 1.1385
H 2.7334 -1.4980 -1.0940
H 1.5489 1.0574 0.1075
H 2.0164 0.7741 -1.5801
H -0.0461 1.9500 -1.6183
H -2.3370 1.5261 -2.5964
H -1.0317 -1.2523 -2.6944
H -2.4802 -0.6576 -3.6911
H -3.0448 -0.0910 0.0235
H -2.7456 0.4510 1.7026
H -1.5645 -0.6232 0.8911

Rotational constants (GHz): 1.008, 0.492, 0.388

### C[C@@H](OC1CCC1)S(N)(=O)=O, C6H13NO3S

24
C[C@@H](OC1CCC1)S(N)(=O)=O
C 2.6053 0.6836 -0.6255
C 1.0974 0.7637 -0.6202
O 0.5770 -0.4350 -0.1387
C -0.7589 -0.7556 -0.4990
C -0.9994 -2.2234 -0.8705
C -2.3645 -2.1093 -0.1529
C -1.7966 -0.8975 0.6228
S 0.5270 2.1593 0.3803
N 1.1135 1.8146 1.8719
O -0.9014 2.0902 0.4240
O 1.2019 3.3319 -0.0834
H 2.9596 0.4264 0.3698
H 3.0381 1.6317 -0.9336
H 2.9089 -0.0966 -1.3196
H 0.7050 1.0073 -1.6140
H -1.1118 -0.0742 -1.2746
H -0.9725 -2.5018 -1.9213
H -0.3154 -2.8537 -0.3038
H -2.6988 -2.9656 0.4253
H -3.1547 -1.8102 -0.8385
H -2.4368 -0.0462 0.8310
H -1.2980 -1.2253 1.5347
H 0.3916 1.5178 2.5103
H 1.6835 2.5679 2.2256

Rotational constants (GHz): 1.883, 0.626, 0.539